**Bond dissociation enthalpies, computed (gas phase, 298.15 K, from a machine-learned potential, ±2 kJ/mol)**

C#CCC(=O)c1cccc(C=O)c1:

{"bond": "C-C", "radicals_formed": "C#C[CH2] + O=[C]c1cccc(C=O)c1", "bond_dissociation_enthalpy_kj_per_mol": 301.0}
{"bond": "C-H", "radicals_formed": "C#C[CH]C(=O)c1cccc(C=O)c1 + [H] (hydrogen atom)", "bond_dissociation_enthalpy_kj_per_mol": 357.0}
{"bond": "C-H", "radicals_formed": "C#CCC(=O)c1cccc([C]=O)c1 + [H] (hydrogen atom)", "bond_dissociation_enthalpy_kj_per_mol": 381.3}
{"bond": "C-C", "radicals_formed": "C#CC[C]=O + O=Cc1c[c]ccc1", "bond_dissociation_enthalpy_kj_per_mol": 412.3}
{"bond": "C-C", "radicals_formed": "C#CCC(=O)c1c[c]ccc1 + [CH]=O (formyl radical)", "bond_dissociation_enthalpy_kj_per_mol": 413.2}
{"bond": "C-H", "radicals_formed": "C#CCC(=O)c1[c]ccc(C=O)c1 + [H] (hydrogen atom)", "bond_dissociation_enthalpy_kj_per_mol": 470.1}
{"bond": "C-H", "radicals_formed": "C#CCC(=O)c1[c]c(C=O)ccc1 + [H] (hydrogen atom)", "bond_dissociation_enthalpy_kj_per_mol": 471.8}
{"bond": "C-H", "radicals_formed": "C#CCC(=O)c1c[c]cc(C=O)c1 + [H] (hydrogen atom)", "bond_dissociation_enthalpy_kj_per_mol": 473.6}
{"bond": "C-H", "radicals_formed": "C#CCC(=O)c1cc[c]c(C=O)c1 + [H] (hydrogen atom)", "bond_dissociation_enthalpy_kj_per_mol": 475.1}
{"bond": "C-C", "radicals_formed": "[C]#C + [CH2]C(=O)c1cccc(C=O)c1", "bond_dissociation_enthalpy_kj_per_mol": 491.4}
{"bond": "C-H", "radicals_formed": "[C]#CCC(=O)c1cccc(C=O)c1 + [H] (hydrogen atom)", "bond_dissociation_enthalpy_kj_per_mol": 560.0}

C=C(C)c1cccc(C(C)C)c1:

{"bond": "C-C", "radicals_formed": "C=C(C)c1cccc([CH]C)c1 + [CH3] (methyl radical)", "bond_dissociation_enthalpy_kj_per_mol": 320.1}
{"bond": "C-H", "radicals_formed": "C=C(C)c1cccc([C](C)C)c1 + [H] (hydrogen atom)", "bond_dissociation_enthalpy_kj_per_mol": 363.5}
{"bond": "C-H", "radicals_formed": "[CH2]C(=C)c1cccc(C(C)C)c1 + [H] (hydrogen atom)", "bond_dissociation_enthalpy_kj_per_mol": 369.0}
{"bond": "C-C", "radicals_formed": "C=[C]c1cccc(C(C)C)c1 + [CH3] (methyl radical)", "bond_dissociation_enthalpy_kj_per_mol": 390.6}
{"bond": "C-C", "radicals_formed": "C=C(C)c1c[c]ccc1 + C[CH]C (isopropyl radical)", "bond_dissociation_enthalpy_kj_per_mol": 420.9}
{"bond": "C-H", "radicals_formed": "[CH2]C(C)c1cccc(C(=C)C)c1 + [H] (hydrogen atom)", "bond_dissociation_enthalpy_kj_per_mol": 424.6}
{"bond": "C-H", "radicals_formed": "C=C(C)c1[c]c(C(C)C)ccc1 + [H] (hydrogen atom)", "bond_dissociation_enthalpy_kj_per_mol": 464.7}
{"bond": "C-H", "radicals_formed": "C=C(C)c1[c]ccc(C(C)C)c1 + [H] (hydrogen atom)", "bond_dissociation_enthalpy_kj_per_mol": 468.1}
{"bond": "C-H", "radicals_formed": "C=C(C)c1cc[c]c(C(C)C)c1 + [H] (hydrogen atom)", "bond_dissociation_enthalpy_kj_per_mol": 469.7}
{"bond": "C-H", "radicals_formed": "[CH]=C(C)c1cccc(C(C)C)c1 + [H] (hydrogen atom)", "bond_dissociation_enthalpy_kj_per_mol": 469.8}
{"bond": "C-H", "radicals_formed": "C=C(C)c1c[c]cc(C(C)C)c1 + [H] (hydrogen atom)", "bond_dissociation_enthalpy_kj_per_mol": 469.9}
{"bond": "C-C", "radicals_formed": "C=[C]C + CC(C)c1c[c]ccc1", "bond_dissociation_enthalpy_kj_per_mol": 470.3}

Fc1ncncc1CCC(F)F:

{"bond": "C-C", "radicals_formed": "[CH2]c1cncnc1F + [CH2]C(F)F", "bond_dissociation_enthalpy_kj_per_mol": 336.2}
{"bond": "C-H", "radicals_formed": "Fc1ncncc1[CH]CC(F)F + [H] (hydrogen atom)", "bond_dissociation_enthalpy_kj_per_mol": 377.4}
{"bond": "C-C", "radicals_formed": "[CH2]Cc1cncnc1F + F[CH]F", "bond_dissociation_enthalpy_kj_per_mol": 402.7}
{"bond": "C-H", "radicals_formed": "F[C](F)CCc1cncnc1F + [H] (hydrogen atom)", "bond_dissociation_enthalpy_kj_per_mol": 423.3}
{"bond": "C-H", "radicals_formed": "Fc1ncncc1C[CH]C(F)F + [H] (hydrogen atom)", "bond_dissociation_enthalpy_kj_per_mol": 426.9}
{"bond": "C-C", "radicals_formed": "Fc1[c]cncn1 + [CH2]CC(F)F", "bond_dissociation_enthalpy_kj_per_mol": 445.9}
{"bond": "C-H", "radicals_formed": "Fc1ncn[c]c1CCC(F)F + [H] (hydrogen atom)", "bond_dissociation_enthalpy_kj_per_mol": 452.9}
{"bond": "C-H", "radicals_formed": "Fc1n[c]ncc1CCC(F)F + [H] (hydrogen atom)", "bond_dissociation_enthalpy_kj_per_mol": 460.6}
{"bond": "C-F", "radicals_formed": "F[CH]CCc1cncnc1F + [F] (fluorine atom)", "bond_dissociation_enthalpy_kj_per_mol": 505.0}
{"bond": "C-F", "radicals_formed": "[F] (fluorine atom) + FC(F)CCc1[c]ncnc1", "bond_dissociation_enthalpy_kj_per_mol": 526.6}

C=CCC(=NO)c1ccc(F)cc1:

{"bond": "N-O", "radicals_formed": "C=CCC(=[N])c1ccc(F)cc1 + [OH] (hydroxyl radical)", "bond_dissociation_enthalpy_kj_per_mol": 263.9}
{"bond": "C-C", "radicals_formed": "[CH2]C=C (allyl radical) + ON=[C]c1ccc(F)cc1", "bond_dissociation_enthalpy_kj_per_mol": 335.9}
{"bond": "C-H", "radicals_formed": "C=C[CH]C(=NO)c1ccc(F)cc1 + [H] (hydrogen atom)", "bond_dissociation_enthalpy_kj_per_mol": 347.9}
{"bond": "O-H", "radicals_formed": "C=CCC(=N[O])c1ccc(F)cc1 + [H] (hydrogen atom)", "bond_dissociation_enthalpy_kj_per_mol": 351.7}
{"bond": "C-C", "radicals_formed": "[CH]=C (vinyl radical) + [CH2]C(=NO)c1ccc(F)cc1", "bond_dissociation_enthalpy_kj_per_mol": 368.7}
{"bond": "C-H", "radicals_formed": "C=[C]CC(=NO)c1ccc(F)cc1 + [H] (hydrogen atom)", "bond_dissociation_enthalpy_kj_per_mol": 451.9}
{"bond": "C-H", "radicals_formed": "[CH]=CCC(=NO)c1ccc(F)cc1 + [H] (hydrogen atom)", "bond_dissociation_enthalpy_kj_per_mol": 464.6}
{"bond": "C-C", "radicals_formed": "C=CC[C]=NO + Fc1cc[c]cc1", "bond_dissociation_enthalpy_kj_per_mol": 466.9}
{"bond": "C-H", "radicals_formed": "C=CCC(=NO)c1[c]cc(F)cc1 + [H] (hydrogen atom)", "bond_dissociation_enthalpy_kj_per_mol": 469.8}
{"bond": "C-H", "radicals_formed": "C=CCC(=NO)c1c[c]c(F)cc1 + [H] (hydrogen atom)", "bond_dissociation_enthalpy_kj_per_mol": 481.5}
{"bond": "C-F", "radicals_formed": "C=CCC(=NO)c1cc[c]cc1 + [F] (fluorine atom)", "bond_dissociation_enthalpy_kj_per_mol": 530.3}

CC(=O)Nc1cccc2ccc(C(=O)O)cc12:

{"bond": "C-N", "radicals_formed": "C[C]=O (acetyl radical) + [NH]c1cccc2ccc(C(=O)O)cc12", "bond_dissociation_enthalpy_kj_per_mol": 329.2}
{"bond": "C-C", "radicals_formed": "[CH3] (methyl radical) + O=[C]Nc1cccc2ccc(C(=O)O)cc12", "bond_dissociation_enthalpy_kj_per_mol": 369.5}
{"bond": "N-H", "radicals_formed": "CC(=O)[N]c1cccc2ccc(C(=O)O)cc12 + [H] (hydrogen atom)", "bond_dissociation_enthalpy_kj_per_mol": 385.6}
{"bond": "C-H", "radicals_formed": "[CH2]C(=O)Nc1cccc2ccc(C(=O)O)cc12 + [H] (hydrogen atom)", "bond_dissociation_enthalpy_kj_per_mol": 409.2}
{"bond": "C-C", "radicals_formed": "CC(=O)Nc1cccc2cc[c]cc12 + O=[C]O", "bond_dissociation_enthalpy_kj_per_mol": 451.2}
{"bond": "C-N", "radicals_formed": "CC([NH])=O + O=C(O)c1ccc2ccc[c]c2c1", "bond_dissociation_enthalpy_kj_per_mol": 457.1}
{"bond": "C-O", "radicals_formed": "CC(=O)Nc1cccc2ccc([C]=O)cc12 + [OH] (hydroxyl radical)", "bond_dissociation_enthalpy_kj_per_mol": 459.0}
{"bond": "O-H", "radicals_formed": "CC(=O)Nc1cccc2ccc(C([O])=O)cc12 + [H] (hydrogen atom)", "bond_dissociation_enthalpy_kj_per_mol": 459.4}
{"bond": "C-H", "radicals_formed": "CC(=O)Nc1cccc2ccc(C(=O)O)[c]c12 + [H] (hydrogen atom)", "bond_dissociation_enthalpy_kj_per_mol": 464.4}
{"bond": "C-H", "radicals_formed": "CC(=O)Nc1c[c]cc2ccc(C(=O)O)cc12 + [H] (hydrogen atom)", "bond_dissociation_enthalpy_kj_per_mol": 471.4}
{"bond": "C-H", "radicals_formed": "CC(=O)Nc1[c]ccc2ccc(C(=O)O)cc12 + [H] (hydrogen atom)", "bond_dissociation_enthalpy_kj_per_mol": 473.0}
{"bond": "C-H", "radicals_formed": "CC(=O)Nc1cccc2[c]cc(C(=O)O)cc12 + [H] (hydrogen atom)", "bond_dissociation_enthalpy_kj_per_mol": 474.5}
{"bond": "C-H", "radicals_formed": "CC(=O)Nc1cc[c]c2ccc(C(=O)O)cc12 + [H] (hydrogen atom)", "bond_dissociation_enthalpy_kj_per_mol": 476.9}
{"bond": "C-H", "radicals_formed": "CC(=O)Nc1cccc2c[c]c(C(=O)O)cc12 + [H] (hydrogen atom)", "bond_dissociation_enthalpy_kj_per_mol": 478.1}

C=CC1CC1C1CO1:

{"bond": "C-H", "radicals_formed": "C=C[C]1CC1C1CO1 + [H] (hydrogen atom)", "bond_dissociation_enthalpy_kj_per_mol": 401.6}
{"bond": "C-H", "radicals_formed": "C=CC1CC1[C]1CO1 + [H] (hydrogen atom)", "bond_dissociation_enthalpy_kj_per_mol": 426.5}
{"bond": "C-H", "radicals_formed": "C=CC1CC1C1[CH]O1 + [H] (hydrogen atom)", "bond_dissociation_enthalpy_kj_per_mol": 436.2}
{"bond": "C-H", "radicals_formed": "C=CC1C[C]1C1CO1 + [H] (hydrogen atom)", "bond_dissociation_enthalpy_kj_per_mol": 438.8}
{"bond": "C-C", "radicals_formed": "C=CC1[CH]C1 + [CH]1CO1", "bond_dissociation_enthalpy_kj_per_mol": 439.2}
{"bond": "C-H", "radicals_formed": "C=[C]C1CC1C1CO1 + [H] (hydrogen atom)", "bond_dissociation_enthalpy_kj_per_mol": 447.4}
{"bond": "C-H", "radicals_formed": "C=CC1[CH]C1C1CO1 + [H] (hydrogen atom)", "bond_dissociation_enthalpy_kj_per_mol": 460.1}
{"bond": "C-C", "radicals_formed": "[CH]=C (vinyl radical) + [CH]1CC1C1CO1", "bond_dissociation_enthalpy_kj_per_mol": 462.9}
{"bond": "C-H", "radicals_formed": "[CH]=CC1CC1C1CO1 + [H] (hydrogen atom)", "bond_dissociation_enthalpy_kj_per_mol": 466.2}

CC(=O)COc1cccc(C(N)=O)c1:

{"bond": "C-O", "radicals_formed": "[CH2]C(C)=O + NC(=O)c1cccc([O])c1", "bond_dissociation_enthalpy_kj_per_mol": 253.2}
{"bond": "C-C", "radicals_formed": "C[C]=O (acetyl radical) + [CH2]Oc1cccc(C(N)=O)c1", "bond_dissociation_enthalpy_kj_per_mol": 335.8}
{"bond": "C-C", "radicals_formed": "[CH3] (methyl radical) + NC(=O)c1cccc(OC[C]=O)c1", "bond_dissociation_enthalpy_kj_per_mol": 359.9}
{"bond": "C-H", "radicals_formed": "CC(=O)[CH]Oc1cccc(C(N)=O)c1 + [H] (hydrogen atom)", "bond_dissociation_enthalpy_kj_per_mol": 364.3}
{"bond": "C-H", "radicals_formed": "[CH2]C(=O)COc1cccc(C(N)=O)c1 + [H] (hydrogen atom)", "bond_dissociation_enthalpy_kj_per_mol": 401.8}
{"bond": "C-N", "radicals_formed": "CC(=O)COc1cccc([C]=O)c1 + [NH2] (amino radical)", "bond_dissociation_enthalpy_kj_per_mol": 413.1}
{"bond": "C-C", "radicals_formed": "CC(=O)COc1c[c]ccc1 + N[C]=O", "bond_dissociation_enthalpy_kj_per_mol": 421.2}
{"bond": "C-O", "radicals_formed": "CC(=O)C[O] + NC(=O)c1c[c]ccc1", "bond_dissociation_enthalpy_kj_per_mol": 424.5}
{"bond": "C-H", "radicals_formed": "CC(=O)COc1[c]c(C(N)=O)ccc1 + [H] (hydrogen atom)", "bond_dissociation_enthalpy_kj_per_mol": 461.8}
{"bond": "N-H", "radicals_formed": "CC(=O)COc1cccc(C([NH])=O)c1 + [H] (hydrogen atom)", "bond_dissociation_enthalpy_kj_per_mol": 464.3}
{"bond": "C-H", "radicals_formed": "CC(=O)COc1cc[c]c(C(N)=O)c1 + [H] (hydrogen atom)", "bond_dissociation_enthalpy_kj_per_mol": 470.0}
{"bond": "C-H", "radicals_formed": "CC(=O)COc1c[c]cc(C(N)=O)c1 + [H] (hydrogen atom)", "bond_dissociation_enthalpy_kj_per_mol": 472.4}
{"bond": "C-H", "radicals_formed": "CC(=O)COc1[c]ccc(C(N)=O)c1 + [H] (hydrogen atom)", "bond_dissociation_enthalpy_kj_per_mol": 476.3}

Nc1nc(Cc2ccccc2)cs1:

{"bond": "C-H", "radicals_formed": "Nc1nc([CH]c2ccccc2)cs1 + [H] (hydrogen atom)", "bond_dissociation_enthalpy_kj_per_mol": 335.4}
{"bond": "N-H", "radicals_formed": "[NH]c1nc(Cc2ccccc2)cs1 + [H] (hydrogen atom)", "bond_dissociation_enthalpy_kj_per_mol": 360.7}
{"bond": "C-C", "radicals_formed": "[CH2]c1csc(N)n1 + [c]1ccccc1 (phenyl radical)", "bond_dissociation_enthalpy_kj_per_mol": 375.6}
{"bond": "C-C", "radicals_formed": "Nc1n[c]cs1 + [CH2]c1ccccc1 (benzyl radical)", "bond_dissociation_enthalpy_kj_per_mol": 392.5}
{"bond": "C-N", "radicals_formed": "[NH2] (amino radical) + [c]1nc(Cc2ccccc2)cs1", "bond_dissociation_enthalpy_kj_per_mol": 437.5}
{"bond": "C-H", "radicals_formed": "Nc1nc(Cc2c[c]ccc2)cs1 + [H] (hydrogen atom)", "bond_dissociation_enthalpy_kj_per_mol": 470.3}
{"bond": "C-H", "radicals_formed": "Nc1nc(Cc2[c]cccc2)cs1 + [H] (hydrogen atom)", "bond_dissociation_enthalpy_kj_per_mol": 470.7}
{"bond": "C-H", "radicals_formed": "Nc1nc(Cc2cc[c]cc2)cs1 + [H] (hydrogen atom)", "bond_dissociation_enthalpy_kj_per_mol": 471.9}
{"bond": "C-H", "radicals_formed": "Nc1nc(Cc2ccccc2)[c]s1 + [H] (hydrogen atom)", "bond_dissociation_enthalpy_kj_per_mol": 496.6}